Computed heats of reaction (gas phase, 298.15 K, from a machine-learned potential, ±0.7 kcal/mol):

reaction                                                              reaction enthalpy (kcal/mol)  ΔG (kcal/mol)
NCC(N)Cc1ccccc1 + ClCl -> NCC(N)(Cl)Cc1ccccc1 + Cl                    -38.8                         -37.3
NCC(N)Cc1ccccc1 + ClCl -> NC(Cl)C(N)Cc1ccccc1 + Cl                    -37.5                         -36.4
NCC(N)Cc1ccccc1 + ClCl -> NCC(N)Cc1cccc(Cl)c1 + Cl                    -29.8                         -28.8
NCC(N)Cc1ccccc1 + O[N+](=O)[O-] -> NCC(N)Cc1cccc([N+](=O)[O-])c1 + O  -31.4                         -29.4
NCC(N)Cc1ccccc1 + ClCl -> NCC(N)Cc1ccc(Cl)cc1 + Cl                    -30.2                         -29.5
NCC(N)Cc1ccccc1 + O[N+](=O)[O-] -> NCC(N)Cc1ccc([N+](=O)[O-])cc1 + O  -30.8                         -29.3
NCC(N)Cc1ccccc1 + C -> CCN + NCCc1ccccc1                              6.7                           4.4
NCC(N)Cc1ccccc1 + C -> CCc1ccccc1 + NCCN                              6.8                           4.3